Deprotonation enthalpies, calculated (gas phase, 298.15 K, from a machine-learned potential, ±0.03 eV)

**CC(=O)Oc1oc(C(F)(F)F)cc1CN**

ion formed	atom	deprotonation enthalpy (eV)
[CH2-]C(=O)Oc1oc(C(F)(F)F)cc1CN	C	15.097
CC(=O)Oc1oc(C(F)(F)F)cc1C[NH-]	N	16.689

**CC(=O)Oc1oc(CN)cc1C(C)C**

ion formed	atom	deprotonation enthalpy (eV)
[CH2-]C(=O)Oc1oc(CN)cc1C(C)C	C	15.495
CC(=O)Oc1oc(C[NH-])cc1C(C)C	N	16.916

**CC(=O)Oc1oc(S)cc1C(F)(F)F**

ion formed	atom	deprotonation enthalpy (eV)
CC(=O)Oc1oc([S-])cc1C(F)(F)F	S	14.060